# Calculated tautomeric equilibria (isolated molecules, 298.15 K, from a machine-learned potential, ±2 kJ/mol)

tautomer A: tautomer B; ΔH (A to B) (kJ/mol); ΔG (A to B) (kJ/mol)
CCc1cc(NC(C)=O)no1: CC=C1C=C(N=C(C)O)NO1; 155.8; 158.4
CCc1cc(NC(C)=O)no1: C=C(O)N=C1CC(=CC)ON1; 210.4; 212.9
CCc1cc(NC(C)=O)no1: CC=C1CC(N=C(C)O)=NO1; 98.6; 101.2
CCc1cc(NC(C)=O)no1: C=C(O)N=c1cc(CC)o[nH]1; 163.0; 167.3
CN(C)c1cc(C(N)=O)on1: CN(C)c1cc(C(=N)O)on1; 51.3; 53.4
CN(C)c1cc(CC(=O)O)no1: CN(C)C1=CC(=CC(=O)O)NO1; 59.3; 62.0
CN(C)c1cc(CC(=O)O)no1: CN(C)c1cc(C=C(O)O)no1; 52.1; 55.2
CN(C)c1cc(S)no1: CN(C)c1cc(=S)[nH]o1; 29.5; 30.5
COC(=O)c1cc(C(N)=O)no1: COC(=O)c1cc(C(=N)O)no1; 55.9; 57.6
COC(=O)c1cc(N)no1: COC(=O)c1cc(=N)[nH]o1; 85.9; 86.4
COC(=O)c1cc(NC(C)=O)no1: C=C(O)N=c1cc(C(=O)OC)o[nH]1; 167.8; 171.6
COC(=O)c1cc(NC(C)=O)no1: COC(=O)c1cc(=NC(C)=O)[nH]o1; 68.4; 68.9
COC(=O)c1cc(NC(C)=O)no1: C=C(O)Nc1cc(C(=O)OC)on1; 99.5; 102.3
COC(=O)c1cc(NC(C)=O)no1: COC(=O)c1cc(N=C(C)O)no1; 25.8; 29.8
COC(=O)c1cc(S)on1: COC(=O)c1cc(=S)o[nH]1; 37.4; 42.0
COC(=O)c1cc(S)on1: COC(=O)C1=NOC(=S)C1; 31.3; 34.9
COCc1cc(C(C)=O)on1: C=C(O)c1cc(COC)no1; 43.3; 45.6
COc1cc(C(C)=O)no1: C=C(O)c1cc(OC)on1; 40.2; 43.8
COc1cc(O)on1: COc1cc(=O)o[nH]1; -2.4; -2.0
COc1cc(O)on1: COC1=NOC(=O)C1; -31.2; -31.4
COc1cc(OC(C)=O)no1: C=C(O)Oc1cc(OC)on1; 93.4; 97.5